# Bonds broken and formed, calculated (gas phase, 298.15 K, bond dissociation enthalpies in kJ/mol, ±2 kJ/mol)

COC(=O)CC(=O)NCC(F)(F)F + ClCl (chlorine) -> Cl (hydrogen chloride) + COC(=O)CC(=O)NC(Cl)C(F)(F)F
Broken: H-C in COC(=O)CC(=O)NCC(F)(F)F 395.8, Cl-Cl in ClCl (chlorine) 242.0
Formed: H-Cl in Cl (hydrogen chloride) 431.1, C-Cl in COC(=O)CC(=O)NC(Cl)C(F)(F)F 315.6
ΔH = 637.8 - 746.7 = -108.9 kJ/mol

CCc1ccc2nc[nH]c2c1 + Cl (hydrogen chloride) -> ClCCc1ccc2nc[nH]c2c1 + [H][H] (hydrogen)
Broken: C-H in CCc1ccc2nc[nH]c2c1 425.6, Cl-H in Cl (hydrogen chloride) 431.1
Formed: C-Cl in ClCCc1ccc2nc[nH]c2c1 358.1, H-H in [H][H] (hydrogen) 435.4
ΔH = 856.7 - 793.5 = 63.2 kJ/mol

CC(=O)Oc1ccnc(C(=O)O)n1 + C (methane) -> CO (methanol) + CC(=O)Oc1ccnc(C=O)n1
Broken: O-C in CC(=O)Oc1ccnc(C(=O)O)n1 460.2, C-H in C (methane) 438.0
Formed: O-C in CO (methanol) 384.1, C-H in CC(=O)Oc1ccnc(C=O)n1 384.1
ΔH = 898.2 - 768.2 = 130.0 kJ/mol